# Vibrations (calculated, gas phase, harmonic)

## C[Si](C)(CCO)[C@]1(CCCl)CC[C@H]2CCN[C@@H]2C1, C14H28ClNOSi

Vibrational wavenumbers, cm⁻¹: 34, 42, 54, 68, 82, 100, 117, 123, 148, 166, 169, 175, 186, 201, 216, 222, 229, 250, 256, 292, 300, 309, 321, 346, 357, 436, 439, 477, 487, 522, 576, 614, 617, 675, 692, 700, 719, 754, 763, 786, 803, 808, 825, 840, 857, 861, 871, 903, 937, 942, 953, 958, 983, 1002, 1020, 1038, 1049, 1085, 1092, 1095, 1114, 1124, 1148, 1154, 1161, 1163, 1182, 1207, 1222, 1230, 1245, 1262, 1281, 1288, 1291, 1298, 1300, 1304, 1310, 1319, 1327, 1335, 1346, 1355, 1372, 1377, 1390, 1406, 1418, 1440, 1446, 1452, 1458, 1460, 1469, 1473, 1487, 1496, 1501, 1504, 1507, 1512, 1536, 1547, 2921, 3004, 3007, 3015, 3017, 3018, 3020, 3025, 3030, 3032, 3042, 3048, 3049, 3062, 3063, 3064, 3074, 3076, 3084, 3096, 3103, 3108, 3109, 3114, 3138, 3163, 3543, 3844
Zero-point energy: 255.9 kcal/mol
Entropy at 298.15 K (vibrations below 60 cm^-1 counted as 60): 628.1 J/(mol K)
Rotational constants (GHz): 0.472, 0.230, 0.187

## C[Si](C)(CCO)[C@]1(CCCl)CC[C@@H]2CCN[C@@H]2C1, C14H28ClNOSi

Vibrational wavenumbers, cm⁻¹: 30, 49, 55, 74, 79, 83, 95, 112, 114, 136, 166, 168, 175, 191, 199, 219, 220, 240, 254, 265, 269, 313, 339, 352, 370, 402, 410, 441, 509, 582, 612, 644, 646, 669, 692, 703, 748, 756, 764, 783, 788, 793, 825, 836, 846, 860, 869, 891, 931, 944, 948, 963, 975, 1008, 1019, 1021, 1047, 1076, 1080, 1088, 1093, 1110, 1120, 1144, 1150, 1171, 1192, 1205, 1215, 1225, 1251, 1259, 1273, 1282, 1291, 1297, 1298, 1309, 1314, 1327, 1333, 1356, 1361, 1374, 1378, 1380, 1383, 1402, 1404, 1423, 1448, 1457, 1460, 1463, 1471, 1473, 1484, 1488, 1495, 1500, 1510, 1513, 1522, 1541, 2997, 3002, 3004, 3008, 3011, 3024, 3026, 3029, 3039, 3049, 3057, 3058, 3059, 3061, 3068, 3071, 3076, 3087, 3093, 3101, 3104, 3106, 3109, 3111, 3120, 3156, 3531, 3842
Zero-point energy: 255.7 kcal/mol
Entropy at 298.15 K (vibrations below 60 cm^-1 counted as 60): 640.1 J/(mol K)
Rotational constants (GHz): 0.313, 0.284, 0.174